# Enthalpies of isomers (computed, gas phase, 298.15 K)

## C14H18O (±1 kJ/mol)

isomer	enthalpy above the lowest of these (kJ/mol)
C=C(/C=C\C(C)(C)C)Oc1ccccc1	28
C=C(/C=C/C(C)(C)C)Oc1ccccc1	0

## C16H20 (±1.1 kJ/mol)

isomer	enthalpy above the lowest of these (kJ/mol)
C=C[C@@H](C[C@@H](C=C)C1CC1)c1ccccc1	0
C=C[C@H](C[C@@H](C=C)C1CC1)c1ccccc1	3

## C5H10BrNSi (±0.8 kJ/mol)

isomer	enthalpy above the lowest of these (kJ/mol)
C=C[C@H]([SiH3])N/C=C/Br	14
C=C[C@H]([SiH3])N/C=C\Br	0

## C9H12O3 (±0.9 kJ/mol)

isomer	enthalpy above the lowest of these (kJ/mol)
C=C/C=C(/OC)C(=O)CC(C)=O	0
C=C/C=C(\OC)C(=O)CC(C)=O	2

## C10H14N2O (±2 kJ/mol)

isomer	enthalpy above the lowest of these (kJ/mol)
NC(=O)CCCc1ccc(N)cc1	0
CC(=O)NCCCc1ccncc1	43
C/N=C(\Cc1ccc(N)cc1)OC	130
CO/C(C)=N/Cc1ccc(N)cc1	122
CO/C(CN)=N/Cc1ccccc1	155

## C12H17N5O2 (±1.2 kJ/mol)

isomer	enthalpy above the lowest of these (kJ/mol)
C[C@](C/C=C/c1nnno1)(CCCO)c1cnc[nH]1	1
C[C@](C/C=C\c1nnno1)(CCCO)c1cnc[nH]1	0